Reaction energies, calculated (isolated molecules, 298.15 K, ±0.5 to 1.1 kcal/mol)

reaction                                                                                                                                     type                                             heat of reaction (kcal/mol)  ΔG (kcal/mol)
C=CCCc1cccc(F)c1 + O[N+](=O)[O-] (nitric acid) = C=CCCc1cc(F)ccc1[N+](=O)[O-] + O (water)                                                    nitration of the aromatic ring with nitric acid  -27.9                        -25.8
C=CCCc1cccc(F)c1 + ClCl (chlorine) = C=CCCc1cc(F)cc(Cl)c1 + Cl (hydrogen chloride)                                                           chlorination of the aromatic ring                -28.9                        -28.0
Oc1occ(Cl)c1Cl + ClCl (chlorine) = Oc1oc(Cl)c(Cl)c1Cl + Cl (hydrogen chloride)                                                               chlorination of the aromatic ring                -24.9                        -24.6
Oc1occ(Cl)c1Cl + O[N+](=O)[O-] (nitric acid) = O=[N+]([O-])c1oc(O)c(Cl)c1Cl + O (water)                                                      nitration of the aromatic ring with nitric acid  -22.2                        -20.9
O=C(Nc1ccccc1Cl)c1nnc([N+](=O)[O-])[nH]1 + O[N+](=O)[O-] (nitric acid) = O=C(Nc1c(Cl)cccc1[N+](=O)[O-])c1nnc([N+](=O)[O-])[nH]1 + O (water)  nitration of the aromatic ring with nitric acid  -22.2                        -20.2
O=C(Nc1ccccc1Cl)c1nnc([N+](=O)[O-])[nH]1 + ClCl (chlorine) = O=C(Nc1ccc(Cl)cc1Cl)c1nnc([N+](=O)[O-])[nH]1 + Cl (hydrogen chloride)           chlorination of the aromatic ring                -28.1                        -27.4
[N-]=[N+]=CC(F)(F)F + C (methane) = C=[N+]=[N-] (diazomethane) + CC(F)(F)F                                                                   exchange of groups with methane                  -3.4                         -3.8
[N-]=[N+]=CC(F)(F)F + C (methane) = CC=[N+]=[N-] + FC(F)F (fluoroform)                                                                       exchange of groups with methane                  5.1                          3.0
C=CC(C)CC(C=C)N(C)C + C (methane) = C=C (ethylene) + C=CC(C)CC(C)N(C)C                                                                       exchange of groups with methane                  5.3                          4.6
C=CC(C)CC(C=C)N(C)C + C=CC=C (1,3-butadiene) = C=CC(CC(C)C1CC=CCC1)N(C)C                                                                     Diels-Alder reaction with 1,3-butadiene          -38.3                        -22.8
NCOC(=O)c1ccccc1 + ClCl (chlorine) = NCOC(=O)c1cccc(Cl)c1 + Cl (hydrogen chloride)                                                           chlorination of the aromatic ring                -30.4                        -29.5
NCOC(=O)c1ccccc1 + C (methane) = Cc1ccccc1 (toluene) + NCOC=O                                                                                exchange of groups with methane                  10.1                         7.1